**Calculated molecules in contact (isolated molecules, best geometry found, against the relaxed molecules far apart, ±0.4 kJ/mol)**

pair	binding energy (kJ/mol)
c1ccsc1 with CNC(C)=O	20
CC/C(O)=C/Br with S	12